Vibrations, computed (gas phase, harmonic)

C=CC#C[C@H]1CC[C@]2(N)CCCCN[C@@]12C=O, C14H20N2O:

Harmonic vibrations (cm^-1): 29, 42, 48, 98, 105, 125, 141, 178, 199, 219, 250, 280, 283, 292, 302, 332, 356, 367, 402, 409, 434, 469, 494, 535, 551, 615, 662, 667, 686, 704, 740, 756, 806, 807, 830, 886, 916, 927, 935, 940, 943, 972, 1000, 1005, 1026, 1050, 1062, 1073, 1085, 1093, 1116, 1143, 1149, 1155, 1183, 1196, 1234, 1247, 1258, 1269, 1277, 1299, 1314, 1320, 1325, 1345, 1362, 1365, 1382, 1394, 1400, 1408, 1420, 1450, 1481, 1487, 1492, 1502, 1507, 1518, 1531, 1654, 1656, 1769, 2281, 2934, 3013, 3014, 3024, 3036, 3040, 3058, 3060, 3072, 3078, 3081, 3107, 3111, 3133, 3155, 3174, 3254, 3477, 3541, 3564
Zero-point energy: 843 kJ/mol
Entropy at 298.15 K (vibrations below 60 cm^-1 counted as 60): 539.1 J/(mol K)
Rotational constants (GHz): 0.722, 0.378, 0.324

C=CC#C[C@H]1CC[C@@]2(N)CCCCN[C@]12C=O, C14H20N2O:

Harmonic vibrations (cm^-1): 9, 42, 54, 94, 120, 132, 150, 172, 202, 222, 235, 273, 280, 297, 314, 336, 346, 374, 406, 432, 449, 468, 515, 526, 539, 575, 594, 638, 683, 688, 739, 789, 807, 819, 836, 875, 912, 925, 938, 939, 958, 992, 1000, 1002, 1032, 1046, 1048, 1066, 1074, 1096, 1114, 1148, 1158, 1187, 1200, 1203, 1219, 1240, 1258, 1275, 1286, 1298, 1305, 1320, 1321, 1345, 1358, 1365, 1376, 1384, 1398, 1404, 1424, 1450, 1483, 1490, 1495, 1503, 1507, 1511, 1531, 1619, 1656, 1769, 2282, 2921, 2989, 3021, 3032, 3038, 3048, 3066, 3072, 3076, 3080, 3081, 3083, 3120, 3136, 3158, 3170, 3257, 3490, 3536, 3585
Zero-point energy: 843 kJ/mol
Entropy at 298.15 K (vibrations below 60 cm^-1 counted as 60): 538.9 J/(mol K)
Rotational constants (GHz): 0.818, 0.319, 0.284

C=CC#C[C@H]1CC[C@@]2(N)CCCCN[C@@]12C=O, C14H20N2O:

Harmonic vibrations (cm^-1): 16, 40, 61, 85, 102, 120, 146, 156, 196, 216, 236, 248, 296, 306, 324, 345, 352, 369, 401, 412, 428, 458, 516, 535, 564, 590, 601, 665, 687, 695, 759, 776, 813, 822, 840, 883, 922, 925, 940, 961, 974, 987, 1000, 1002, 1030, 1039, 1058, 1074, 1080, 1095, 1117, 1147, 1170, 1188, 1198, 1218, 1237, 1240, 1248, 1277, 1286, 1302, 1309, 1320, 1329, 1344, 1353, 1370, 1385, 1389, 1402, 1407, 1420, 1450, 1478, 1484, 1489, 1506, 1507, 1524, 1534, 1646, 1655, 1763, 2280, 2916, 2975, 3010, 3038, 3043, 3056, 3058, 3060, 3078, 3083, 3089, 3093, 3113, 3132, 3158, 3171, 3257, 3489, 3512, 3576
Zero-point energy: 844 kJ/mol
Entropy at 298.15 K (vibrations below 60 cm^-1 counted as 60): 542.4 J/(mol K)
Rotational constants (GHz): 0.761, 0.327, 0.298

C=CC#CN(C#Cc1cnncn1)c1nnc(Cc2ccc[nH]2)o1, C16H11N7O:

Harmonic vibrations (cm^-1): 12, 18, 22, 24, 27, 36, 44, 62, 90, 94, 127, 153, 176, 200, 206, 237, 258, 278, 320, 332, 361, 370, 372, 436, 455, 485, 529, 549, 567, 584, 622, 631, 650, 668, 676, 684, 714, 731, 739, 770, 800, 803, 831, 870, 876, 901, 930, 939, 946, 976, 984, 988, 991, 994, 1004, 1048, 1053, 1060, 1103, 1116, 1141, 1142, 1150, 1187, 1256, 1262, 1270, 1299, 1316, 1318, 1331, 1367, 1407, 1451, 1460, 1460, 1478, 1486, 1488, 1510, 1548, 1591, 1609, 1620, 1657, 1666, 2319, 2334, 3018, 3107, 3164, 3180, 3202, 3207, 3243, 3258, 3263, 3278, 3616
Zero-point energy: 659 kJ/mol
Entropy at 298.15 K (vibrations below 60 cm^-1 counted as 60): 652.3 J/(mol K)
Rotational constants (GHz): 0.295, 0.101, 0.076